Isomers, calculated (isolated molecules, 298.15 K, machine-learned potential, ±1.1 kJ/mol):

C4H3N3O:

isomer,relative enthalpy (kJ/mol)
O=Cc1ncncn1,0.0
N#Cc1conc1N,87.8
O=Cc1cnncn1,99.2
N#COc1cn[nH]c1,125.3
O=Cc1ccnnn1,161.5

C10H14O:

isomer,relative enthalpy (kJ/mol)
O=C/C(=C/C1CCC1)C1CC1,0.0
O=C/C(=C\C1CCC1)C1CC1,7.2

C5H7NO4:

isomer,relative enthalpy (kJ/mol)
O=C(O)C/C=N/CC(=O)O,0.0
O=C(O)C/C=N\CC(=O)O,6.3

C13H14N2O3S3:

isomer,relative enthalpy (kJ/mol)
CO[C@@H](c1cc(/C=C/S)sn1)c1ccccc1S(N)(=O)=O,0.0
CO[C@@H](c1cc(/C=C\S)sn1)c1ccccc1S(N)(=O)=O,6.5

C8H13N:

isomer,relative enthalpy (kJ/mol)
C=CC/C=C/NCC=C,0.0
C=CC/C=C\NCC=C,1.1

C19H27N:

isomer,relative enthalpy (kJ/mol)
C(=C\C1CCCCCC1)/c1cc2c(cn1)CCCCC2,0.0
C(=C/C1CCCCCC1)/c1cc2c(cn1)CCCCC2,1.1

C7H8F4O:

isomer,relative enthalpy (kJ/mol)
O=C1CC[C@@H](F)C[C@@H]1C(F)(F)F,0.0
O=C1CC[C@@H](F)C[C@H]1C(F)(F)F,6.3

C5H10O3:

isomer,relative enthalpy (kJ/mol)
CC(=O)C[C@@H](O)CO,0.0
O=CCC(CO)CO,46.1